**Computed proton affinities (isolated molecules, 298.15 K, ±0.5 kcal/mol)**

C#CC(N)C(=O)NC:

ion formed: atom | proton affinity (kcal/mol)
C#CC([NH3+])C(=O)NC: N | 221.0
C#CC(N)C(=[OH+])NC: O | 220.4

C#CC(N)C(=O)NCBr:

C#CC([NH3+])C(=O)NCBr: N | 216.0
C#CC(N)C(=[OH+])NCBr: O | 213.1

C#CC(N)C(=O)NCC(=O)OC:

C#CC([NH3+])C(=O)NCC(=O)OC: N | 222.6
C#CC(N)C(=[OH+])NCC(=O)OC: O | 220.3